Calculated geometry of CN[C@H]1C[C@@H](S)Cc2c(F)n[nH]c2[C@H]1S, C9H14FN3S2 (gas phase, Å, at the energy minimum)

29
CN[C@H]1C[C@@H](S)Cc2c(F)n[nH]c2[C@H]1S
C 0.2514 0.9415 -1.3606
C 0.1546 -0.5413 -1.5256
C 1.8345 -1.3385 0.2552
H 2.1606 -2.3118 0.6195
H -1.4580 1.5409 2.4732
H -3.0298 1.4300 1.6766
C 0.3286 -2.7071 -1.4055
H 0.7584 1.4509 2.0466
F 0.6802 -3.9392 -1.0698
H -1.2630 -0.7191 -3.0624
N -0.6551 -1.1676 -2.3995
H 1.9525 1.3948 0.7749
N -0.5658 -2.5129 -2.3495
H -0.5947 -1.9617 1.1947
H 2.7201 -0.8251 -0.1329
H -1.9770 2.8013 1.3361
C 1.0050 0.9545 1.1060
H 1.2739 1.2513 -1.5902
S -0.0584 -1.3994 2.2866
C 0.8351 -1.5288 -0.8341
H 2.0782 -0.4992 2.1900
S -0.7968 1.8439 -2.5398
N -1.4454 1.0220 0.3891
C 1.2957 -0.5181 1.4290
C -1.9937 1.7303 1.5374
H -1.5056 0.0269 0.5606
C -0.0687 1.3768 0.0815
H -0.0339 2.4701 0.0683
H -1.8830 1.7346 -1.7552

Rotational constants (GHz): 0.567, 0.485, 0.319